## Bonds broken and formed (computed, isolated molecules, 298.15 K, bond dissociation enthalpies in kJ/mol, ±2 kJ/mol)

CC(O)CCS + F -> CC(O)C(F)CS + [H][H]
Broken: C-H in CC(O)CCS 409.3, F-H in F 570.3
Formed: C-F in CC(O)C(F)CS 472.7, H-H in [H][H] 435.4
ΔH = 979.6 - 908.1 = 71.5 kJ/mol

CC(S)CCC(=O)O + O -> CO + O=C(O)CCCS
Broken: C-C in CC(S)CCC(=O)O 352.3, O-H in O 496.4
Formed: C-O in CO 384.1, C-H in O=C(O)CCCS 393.0
ΔH = 848.7 - 777.1 = 71.6 kJ/mol

CC(S)CCC(N)=O + Cl -> CC(S)CCl + CC(N)=O
Broken: C-C in CC(S)CCC(N)=O 362.3, Cl-H in Cl 431.1
Formed: C-Cl in CC(S)CCl 352.2, C-H in CC(N)=O 412.2
ΔH = 793.4 - 764.4 = 29.0 kJ/mol